Computed enthalpies of homolysis of COC(=O)C1CCCCC1Cc1ccccc1 (gas phase, 298.15 K, ±0.03 eV)

bond: radicals formed, enthalpy of homolysis (eV)
C-C: COC(=O)C1[CH]CCCC1 + benzyl radical ([CH2]c1ccccc1), 3.398
C-O: methyl radical ([CH3]) + [O]C(=O)C1CCCCC1Cc1ccccc1, 3.789
C-H: COC(=O)C1CCCCC1[CH]c1ccccc1 + hydrogen atom ([H]), 3.849
C-H: COC(=O)[C]1CCCCC1Cc1ccccc1 + hydrogen atom ([H]), 3.975
C-C: CO[C]=O + [CH]1CCCCC1Cc1ccccc1, 4.051
C-H: COC(=O)C1CCCC[C]1Cc1ccccc1 + hydrogen atom ([H]), 4.242
C-H: COC(=O)C1C[CH]CCC1Cc1ccccc1 + hydrogen atom ([H]), 4.298
C-H: COC(=O)C1CCC[CH]C1Cc1ccccc1 + hydrogen atom ([H]), 4.301
C-H: COC(=O)C1CC[CH]CC1Cc1ccccc1 + hydrogen atom ([H]), 4.302
C-H: [CH2]OC(=O)C1CCCCC1Cc1ccccc1 + hydrogen atom ([H]), 4.304
C-H: COC(=O)C1[CH]CCCC1Cc1ccccc1 + hydrogen atom ([H]), 4.331
C-O: methoxy radical (C[O]) + O=[C]C1CCCCC1Cc1ccccc1, 4.349
C-C: [CH2]C1CCCCC1C(=O)OC + phenyl radical ([c]1ccccc1), 4.498
C-H: COC(=O)C1CCCCC1Cc1[c]cccc1 + hydrogen atom ([H]), 4.874
C-H: COC(=O)C1CCCCC1Cc1c[c]ccc1 + hydrogen atom ([H]), 4.875
C-H: COC(=O)C1CCCCC1Cc1cc[c]cc1 + hydrogen atom ([H]), 4.890